## Proton affinities, computed (isolated molecules, 298.15 K, ±0.02 eV)

### COC(=O)C1CCCC(O)O1

ion formed: atom, proton affinity (eV)
- COC(=[OH+])C1CCCC(O)O1: O, 9.070
- C[OH+]C(=O)C1CCCC(O)O1: O, 8.200

### C#CC1=CCCC1C(N)=O

- C#CC1=CCCC1C(N)=[OH+]: O, 9.284